Enthalpies of homolysis of CC(O)C(N)O, calculated (isolated molecules, 298.15 K, machine-learned potential, ±0.4 kcal/mol)

| bond | radicals formed | enthalpy of homolysis (kcal/mol) |
| --- | --- | --- |
| C-C | [CH3] + NC(O)[CH]O | 86.3 |
| C-O | C[CH]C(N)O + [OH] | 98.8 |
| C-C | C[CH]O + N[CH]O | 85.9 |
| C-N | CC(O)[CH]O + [NH2] | 90.6 |
| C-O | CC(O)[CH]N + [OH] | 95.5 |
| C-H | [CH2]C(O)C(N)O + [H] | 102.6 |
| C-H | C[C](O)C(N)O + [H] | 94.1 |
| O-H | CC([O])C(N)O + [H] | 106.6 |
| C-H | CC(O)[C](N)O + [H] | 95.0 |
| N-H | CC(O)C([NH])O + [H] | 102.7 |
| O-H | CC(O)C(N)[O] + [H] | 106.1 |